# Torsional profiles (calculated, isolated molecules, the rest relaxed at each angle, atoms numbered as in the SMILES, hydrogens last, from a machine-learned potential, ±0.4 kJ/mol)

## C#CCNC(C)=O

| C3-N4-C5-C6 angle (degrees) | energy (kJ/mol) |
| --- | --- |
| 0 | 15 |
| 60 | 31 |
| 120 | 34 |
| 180 | 0 |
| 240 | 34 |
| 300 | 31 |

## Fc1ccc(/C=C/Br)cc1

| C4-C5-C6-C7 angle (degrees) | energy (kJ/mol) |
| --- | --- |
| 0 | 0 |
| 60 | 7 |
| 120 | 7 |
| 180 | 0 |
| 240 | 7 |
| 300 | 7 |

## ClC[C@@H]1N[C@@H]1C1CC1

| N4-C5-C6-C7 angle (degrees) | energy (kJ/mol) |
| --- | --- |
| 0 | 0 |
| 60 | 3 |
| 120 | 2 |
| 180 | 7 |
| 240 | 16 |
| 300 | 24 |